## Calculated bond dissociation enthalpy by substituent (isolated molecules, 298.15 K, machine-learned potential, ±0.019 eV)

substituent: molecule | product | bond dissociation enthalpy (eV)
- vinyl: C=CCCC(F)Br | C=C[CH]CC(F)Br + [H] | 3.735
- 4-(trifluoromethyl)phenyl: FC(Br)CCc1ccc(C(F)(F)F)cc1 | FC(Br)C[CH]c1ccc(C(F)(F)F)cc1 + [H] | 3.863
- mercapto: FC(Br)CCS | FC(Br)C[CH]S + [H] | 4.076
- ethyl: CCCCC(F)Br | CC[CH]CC(F)Br + [H] | 4.315
- methylsulfonyl: CS(=O)(=O)CCC(F)Br | CS(=O)(=O)[CH]CC(F)Br + [H] | 4.362

- methylsulfonyl: CS(=O)(=O)CCCCCN | CS(=O)(=O)C[CH]CCCN + [H] | 4.138
- tert-butyl: CC(C)(C)CCCCCN | CC(C)(C)C[CH]CCCN + [H] | 4.260
- isopropyl: CC(C)CCCCCN | CC(C)C[CH]CCCN + [H] | 4.269
- methyl: CCCCCCN | CC[CH]CCCN + [H] | 4.292
- nitro: NCCCCC[N+](=O)[O-] | NCCC[CH]C[N+](=O)[O-] + [H] | 4.316

- methoxy: COCCCC(N)=O | CO[CH]CCC(N)=O + [H] | 4.147
- carboxymethyl: NC(=O)CCCCC(=O)O | NC(=O)CC[CH]CC(=O)O + [H] | 4.248
- ethyl: CCCCCC(N)=O | CC[CH]CCC(N)=O + [H] | 4.304
- isopropyl: CC(C)CCCC(N)=O | CC(C)[CH]CCC(N)=O + [H] | 4.306
- acetoxy: CC(=O)OCCCC(N)=O | CC(=O)O[CH]CCC(N)=O + [H] | 4.338